# Effects of one substituent (calculated, gas phase, 298.15 K, from a machine-learned potential, ±0.02 eV)

## Bond dissociation enthalpy

substituent,molecule,product,bond dissociation enthalpy (eV)
ethynyl,C#CCC(C)CC#N,C#C[CH]C(C)CC#N + [H],3.924
methyl,CCC(C)CC#N,C[CH]C(C)CC#N + [H],4.301
aminomethyl,CC(CC#N)CCN,CC([CH]CN)CC#N + [H],4.322
benzyl,CC(CC#N)CCc1ccccc1,CC([CH]Cc1ccccc1)CC#N + [H],4.312
nitro,CC(CC#N)C[N+](=O)[O-],CC([CH][N+](=O)[O-])CC#N + [H],4.270
fluoro,CC(CF)CC#N,CC([CH]F)CC#N + [H],4.350
phenyl,CC(CC#N)Cc1ccccc1,CC([CH]c1ccccc1)CC#N + [H],3.894
acetamido,CC(=O)NCC(C)CC#N,CC(=O)N[CH]C(C)CC#N + [H],4.091
methylthio,CSCC(C)CC#N,CS[CH]C(C)CC#N + [H],4.030
hydroxymethyl,CC(CC#N)CCO,CC([CH]CO)CC#N + [H],4.331
dimethylamino,CC(CC#N)CN(C)C,CC([CH]N(C)C)CC#N + [H],4.016
cyclopropyl,CC(CC#N)CC1CC1,CC([CH]C1CC1)CC#N + [H],4.228

## Proton affinity

substituent,molecule,product,proton affinity (eV)
carboxy,CCc1cccc(C(=O)OCC(=O)O)c1,CCc1cccc(C(=[OH+])OCC(=O)O)c1,8.977
ethynyl,C#CCOC(=O)c1cccc(CC)c1,C#CCOC(=[OH+])c1cccc(CC)c1,8.865
hydroxymethyl,CCc1cccc(C(=O)OCCO)c1,CCc1cccc(C(=[OH+])OCCO)c1,8.987
acetoxy,CCc1cccc(C(=O)OCOC(C)=O)c1,CCc1cccc(C(=[OH+])OCOC(C)=O)c1,8.899
amino,CCc1cccc(C(=O)OCN)c1,CCc1cccc(C(=[OH+])OCN)c1,9.156
formyl,CCc1cccc(C(=O)OCC=O)c1,CCc1cccc(C(=[OH+])OCC=O)c1,8.839
acetyl,CCc1cccc(C(=O)OCC(C)=O)c1,CCc1cccc(C(=[OH+])OCC(C)=O)c1,8.963
cyclopropyl,CCc1cccc(C(=O)OCC2CC2)c1,CCc1cccc(C(=[OH+])OCC2CC2)c1,9.032
fluoro,CCc1cccc(C(=O)OCF)c1,CCc1cccc(C(=[OH+])OCF)c1,8.612
nitro,CCc1cccc(C(=O)OC[N+](=O)[O-])c1,CCc1cccc(C(=[OH+])OC[N+](=O)[O-])c1,8.479
methylthio,CCc1cccc(C(=O)OCSC)c1,CCc1cccc(C(=[OH+])OCSC)c1,9.049
methyl,CCOC(=O)c1cccc(CC)c1,CCOC(=[OH+])c1cccc(CC)c1,8.975

substituent,molecule,product,proton affinity (eV)
4-cyanophenyl,N#Cc1ccc(CC(O)C#N)cc1,N#Cc1ccc(CC([OH2+])C#N)cc1,7.475
mercapto,N#CC(O)CS,N#CC([OH2+])CS,7.608
4-nitrophenyl,N#CC(O)Cc1ccc([N+](=O)[O-])cc1,N#CC([OH2+])Cc1ccc([N+](=O)[O-])cc1,7.452
benzyl,N#CC(O)CCc1ccccc1,N#CC([OH2+])CCc1ccccc1,8.020
dihydroxyboryl,N#CC(O)CB(O)O,N#CC([OH2+])CB(O)O,8.154
vinyl,C=CCC(O)C#N,C=CCC([OH2+])C#N,7.662
methyl,CCC(O)C#N,CCC([OH2+])C#N,7.458
trifluoromethyl,N#CC(O)CC(F)(F)F,N#CC([OH2+])CC(F)(F)F,7.232
hydroxy,N#CC(O)CO,N#CC([OH2+])CO,7.596
2-furyl,N#CC(O)Cc1ccco1,N#CC([OH2+])Cc1ccco1,7.938
cyclopropyl,N#CC(O)CC1CC1,N#CC([OH2+])CC1CC1,7.794
4-(trifluoromethyl)phenyl,N#CC(O)Cc1ccc(C(F)(F)F)cc1,N#CC([OH2+])Cc1ccc(C(F)(F)F)cc1,7.580